Bond strengths, computed (isolated molecules, 298.15 K, machine-learned potential, ±0.6 kcal/mol):

**O=Cc1ccncc1COc1cc[nH]n1**

{"bond": "C-H", "radicals_formed": "O=Cc1ccncc1COc1[c]c[nH]n1 + hydrogen atom, [H]", "bond_dissociation_enthalpy_kcal_per_mol": 122.0}
{"bond": "C-H", "radicals_formed": "O=Cc1ccncc1COc1c[c][nH]n1 + hydrogen atom, [H]", "bond_dissociation_enthalpy_kcal_per_mol": 119.3}
{"bond": "C-H", "radicals_formed": "O=Cc1[c]cncc1COc1cc[nH]n1 + hydrogen atom, [H]", "bond_dissociation_enthalpy_kcal_per_mol": 113.4}
{"bond": "C-H", "radicals_formed": "O=Cc1c[c]ncc1COc1cc[nH]n1 + hydrogen atom, [H]", "bond_dissociation_enthalpy_kcal_per_mol": 107.9}
{"bond": "C-H", "radicals_formed": "O=Cc1ccn[c]c1COc1cc[nH]n1 + hydrogen atom, [H]", "bond_dissociation_enthalpy_kcal_per_mol": 107.6}
{"bond": "C-O", "radicals_formed": "[O]Cc1cnccc1C=O + [c]1cc[nH]n1", "bond_dissociation_enthalpy_kcal_per_mol": 107.4}
{"bond": "C-C", "radicals_formed": "O=Cc1[c]cncc1 + [CH2]Oc1cc[nH]n1", "bond_dissociation_enthalpy_kcal_per_mol": 103.2}
{"bond": "N-H", "radicals_formed": "O=Cc1ccncc1COC1=N[N]C=C1 + hydrogen atom, [H]", "bond_dissociation_enthalpy_kcal_per_mol": 99.0}
{"bond": "C-C", "radicals_formed": "formyl radical, [CH]=O + [c]1ccncc1COc1cc[nH]n1", "bond_dissociation_enthalpy_kcal_per_mol": 96.2}
{"bond": "C-H", "radicals_formed": "O=[C]c1ccncc1COc1cc[nH]n1 + hydrogen atom, [H]", "bond_dissociation_enthalpy_kcal_per_mol": 90.5}
{"bond": "C-H", "radicals_formed": "O=Cc1ccncc1[CH]Oc1cc[nH]n1 + hydrogen atom, [H]", "bond_dissociation_enthalpy_kcal_per_mol": 84.4}
{"bond": "C-O", "radicals_formed": "[CH2]c1cnccc1C=O + [O]c1cc[nH]n1", "bond_dissociation_enthalpy_kcal_per_mol": 53.5}

**COC(=O)CC(CC=O)C(=O)O**

{"bond": "O-H", "radicals_formed": "COC(=O)CC(CC=O)C([O])=O + hydrogen atom, [H]", "bond_dissociation_enthalpy_kcal_per_mol": 109.6}
{"bond": "C-O", "radicals_formed": "COC(=O)CC([C]=O)CC=O + hydroxyl radical, [OH]", "bond_dissociation_enthalpy_kcal_per_mol": 109.4}
{"bond": "C-O", "radicals_formed": "methoxy radical, C[O] + O=[C]CC(CC=O)C(=O)O", "bond_dissociation_enthalpy_kcal_per_mol": 101.0}
{"bond": "C-H", "radicals_formed": "[CH2]OC(=O)CC(CC=O)C(=O)O + hydrogen atom, [H]", "bond_dissociation_enthalpy_kcal_per_mol": 99.6}
{"bond": "C-H", "radicals_formed": "COC(=O)[CH]C(CC=O)C(=O)O + hydrogen atom, [H]", "bond_dissociation_enthalpy_kcal_per_mol": 94.9}
{"bond": "C-C", "radicals_formed": "CO[C]=O + [CH2]C(CC=O)C(=O)O", "bond_dissociation_enthalpy_kcal_per_mol": 94.0}
{"bond": "C-H", "radicals_formed": "COC(=O)CC([CH]C=O)C(=O)O + hydrogen atom, [H]", "bond_dissociation_enthalpy_kcal_per_mol": 92.9}
{"bond": "C-H", "radicals_formed": "COC(=O)C[C](CC=O)C(=O)O + hydrogen atom, [H]", "bond_dissociation_enthalpy_kcal_per_mol": 91.9}
{"bond": "C-C", "radicals_formed": "COC(=O)C[CH]CC=O + O=[C]O", "bond_dissociation_enthalpy_kcal_per_mol": 91.8}
{"bond": "C-H", "radicals_formed": "COC(=O)CC(C[C]=O)C(=O)O + hydrogen atom, [H]", "bond_dissociation_enthalpy_kcal_per_mol": 89.5}
{"bond": "C-O", "radicals_formed": "methyl radical, [CH3] + [O]C(=O)CC(CC=O)C(=O)O", "bond_dissociation_enthalpy_kcal_per_mol": 88.5}
{"bond": "C-C", "radicals_formed": "[CH2]C(CC(=O)OC)C(=O)O + formyl radical, [CH]=O", "bond_dissociation_enthalpy_kcal_per_mol": 83.7}
{"bond": "C-C", "radicals_formed": "[CH2]C(=O)OC + O=CC[CH]C(=O)O", "bond_dissociation_enthalpy_kcal_per_mol": 80.0}
{"bond": "C-C", "radicals_formed": "COC(=O)C[CH]C(=O)O + [CH2]C=O", "bond_dissociation_enthalpy_kcal_per_mol": 76.8}